Distorted molecules: computed positions (Å), relaxed positions (Å), forces (kJ/mol/Å, ±0.9) and work on the way back, half of force times distance (kJ/mol); atoms in the order of the SMILES, hydrogens last

C/[N+]([O-])=C\CCl

Positions:
C1 -0.380 0.811 -1.225
N2 -1.046 -0.007 -0.201
O3 -2.341 -0.101 -0.352
C4 -0.429 -0.550 0.821
C5 1.082 -0.375 1.014
Cl6 2.027 -1.570 0.023
H7 -0.365 1.837 -0.907
H8 0.636 0.418 -1.393
H9 -0.957 0.763 -2.158
H10 -0.982 -1.175 1.474
H11 1.450 0.565 0.754
H12 1.319 -0.589 2.041

Relaxed positions:
C1 -0.358 0.816 -1.198
N2 -1.056 -0.001 -0.188
O3 -2.306 -0.106 -0.351
C4 -0.407 -0.557 0.804
C5 1.048 -0.404 1.004
Cl6 2.012 -1.581 0.021
H7 -0.341 1.849 -0.859
H8 0.647 0.445 -1.366
H9 -0.954 0.734 -2.098
H10 -1.009 -1.168 1.458
H11 1.418 0.579 0.734
H12 1.304 -0.607 2.038

Forces:
C1 54.5 -63.5 -50.0
N2 -214.7 -10.8 11.1
O3 153.7 2.3 9.4
C4 213.0 85.5 -83.4
C5 -175.1 -179.1 -1.8
Cl6 -11.3 14.4 12.5
H7 9.9 37.6 27.3
H8 -39.7 31.2 3.5
H9 9.3 -27.0 58.1
H10 -51.6 -25.2 30.0
H11 39.9 140.5 -43.8
H12 12.0 -6.0 27.1

Work:
C1 -0.2
N2 1.1
O3 2.7
C4 2.8
C5 5.6
Cl6 0.0
H7 1.0
H8 0.3
H9 2.1
H10 0.4
H11 0.8
H12 -0.1

Sum of the work: 16.4 kJ/mol. Energy above the relaxed shape: 16.7 kJ/mol

CC#CC(=N)COC(F)(F)F

Positions:
C1 -2.875 -1.282 2.251
C2 -1.991 -0.741 1.081
C3 -1.294 -0.713 0.146
C4 -0.554 -0.168 -0.882
N5 -0.714 -0.467 -2.040
C6 0.814 0.321 -0.356
O7 1.628 0.771 -1.478
C8 2.813 1.189 -1.279
F9 2.664 2.425 -0.450
F10 3.453 1.577 -2.326
F11 3.605 0.606 -0.455
H12 -2.817 -0.590 2.949
H13 -2.546 -2.244 2.710
H14 -3.680 -1.510 1.863
H15 0.056 -0.141 -2.547
H16 1.413 -0.224 0.289
H17 0.543 1.337 0.254

Relaxed positions:
C1 -2.886 -1.329 2.273
C2 -2.021 -0.950 1.163
C3 -1.334 -0.651 0.216
C4 -0.450 -0.256 -0.845
N5 -0.754 -0.449 -2.066
C6 0.822 0.389 -0.346
O7 1.617 0.738 -1.478
C8 2.788 1.323 -1.189
F9 2.631 2.469 -0.518
F10 3.410 1.584 -2.322
F11 3.576 0.546 -0.441
H12 -2.937 -0.528 3.009
H13 -2.504 -2.221 2.765
H14 -3.892 -1.536 1.917
H15 -0.004 -0.102 -2.663
H16 1.360 -0.310 0.294
H17 0.576 1.281 0.230

Forces:
C1 884.4 -80.4 -97.7
C2 -387.1 -274.1 606.3
C3 93.8 113.6 -226.3
C4 432.7 -76.1 351.2
N5 -231.3 -98.6 -433.9
C6 -168.5 562.9 10.9
O7 -189.2 -221.5 -121.2
C8 30.7 551.1 342.1
F9 -26.2 -38.8 -133.8
F10 -3.5 -46.6 -118.7
F11 116.3 -296.2 43.0
H12 -63.9 302.0 321.8
H13 61.2 73.8 -64.6
H14 -805.7 -133.2 -316.9
H15 124.4 56.2 -144.5
H16 57.1 -174.7 101.3
H17 75.0 -219.6 -119.0

Work:
C1 -4.0
C2 59.3
C3 -6.3
C4 32.3
N5 9.4
C6 18.5
O7 4.7
C8 51.9
F9 4.1
F10 -0.3
F11 7.5
H12 22.8
H13 0.4
H14 78.6
H15 5.7
H16 6.3
H17 8.8

Sum of the work: 299.8 kJ/mol. Energy above the relaxed shape: 308.9 kJ/mol

C=C(/C=C/Br)C(F)F

Positions:
C1 0.442 0.377 1.848
C2 0.070 0.143 0.558
C3 0.954 -0.492 -0.428
C4 0.628 -0.697 -1.698
Br5 1.818 -1.519 -2.873
C6 -1.368 0.555 0.189
F7 -2.076 -0.510 -0.289
F8 -1.373 1.424 -0.839
H9 1.444 0.064 2.152
H10 -0.194 0.794 2.537
H11 1.948 -0.718 -0.081
H12 -0.376 -0.486 -2.151
H13 -1.877 1.003 1.024

Relaxed positions:
C1 0.446 0.365 1.824
C2 0.047 0.146 0.564
C3 0.930 -0.467 -0.424
C4 0.597 -0.717 -1.690
Br5 1.807 -1.510 -2.887
C6 -1.343 0.554 0.188
F7 -2.060 -0.514 -0.258
F8 -1.328 1.458 -0.830
H9 1.439 0.092 2.150
H10 -0.212 0.821 2.549
H11 1.921 -0.729 -0.076
H12 -0.361 -0.494 -2.132
H13 -1.883 0.997 1.023

Forces:
C1 165.1 -147.8 -264.2
C2 -83.4 32.4 83.7
C3 -40.0 70.9 54.6
C4 -138.0 -2.6 -68.3
Br5 18.7 -7.7 -24.0
C6 118.3 -82.1 -54.1
F7 -0.8 -12.5 51.6
F8 15.9 68.3 -23.3
H9 -36.1 23.4 8.4
H10 -128.9 90.3 140.7
H11 19.1 -17.4 5.6
H12 120.6 -17.0 58.2
H13 -30.4 2.0 31.2

Work:
C1 4.4
C2 1.3
C3 1.5
C4 1.9
Br5 0.0
C6 1.5
F7 0.8
F8 1.4
H9 0.4
H10 3.2
H11 -0.1
H12 1.5
H13 0.1

Sum of the work: 17.9 kJ/mol. Energy above the relaxed shape: 17.8 kJ/mol

CC(C)[C@@H]1C[C@@H]1/C=C\CC#N

Positions:
C1 2.082 -2.297 0.094
C2 0.961 -1.414 -0.126
C3 0.708 -1.217 -1.681
C4 1.092 -0.167 0.607
C5 0.725 0.042 1.956
C6 -0.162 0.773 1.001
C7 -1.483 0.342 0.779
C8 -2.403 1.056 0.118
C9 -2.291 2.390 -0.362
C10 -1.374 2.474 -1.392
N11 -0.563 2.515 -2.404
H12 2.321 -2.450 1.011
H13 3.086 -1.853 -0.379
H14 2.004 -3.229 -0.438
H15 0.098 -1.934 0.240
H16 1.431 -0.661 -2.053
H17 0.478 -2.094 -2.223
H18 -0.271 -0.513 -1.769
H19 1.960 0.553 0.221
H20 0.292 -0.833 2.491
H21 1.344 0.681 2.643
H22 0.063 1.811 0.819
H23 -1.684 -0.703 0.958
H24 -3.404 0.645 -0.001
H25 -3.229 2.862 -0.746
H26 -1.812 3.068 0.467

Relaxed positions:
C1 2.143 -2.277 0.043
C2 0.913 -1.402 -0.167
C3 0.663 -1.151 -1.649
C4 1.081 -0.094 0.566
C5 0.730 0.041 2.011
C6 -0.110 0.754 0.972
C7 -1.482 0.292 0.713
C8 -2.445 1.022 0.143
C9 -2.250 2.444 -0.334
C10 -1.321 2.521 -1.466
N11 -0.576 2.563 -2.349
H12 2.319 -2.464 1.102
H13 3.030 -1.788 -0.364
H14 2.030 -3.237 -0.461
H15 0.048 -1.925 0.251
H16 1.510 -0.623 -2.092
H17 0.535 -2.091 -2.187
H18 -0.224 -0.538 -1.804
H19 1.933 0.487 0.230
H20 0.273 -0.816 2.487
H21 1.356 0.640 2.655
H22 0.049 1.820 0.887
H23 -1.725 -0.722 1.006
H24 -3.423 0.587 -0.011
H25 -3.198 2.876 -0.646
H26 -1.857 3.078 0.462

Forces:
C1 319.6 75.0 -625.9
C2 -185.4 -31.5 -238.7
C3 -540.2 92.3 354.2
C4 175.3 383.6 -241.0
C5 12.1 14.7 387.0
C6 225.7 -24.2 -17.8
C7 -103.8 -56.5 -126.0
C8 -192.9 -266.1 127.0
C9 -33.8 383.6 220.0
C10 814.4 54.3 -1040.9
N11 -600.2 -29.7 765.0
H12 118.0 -107.2 587.2
H13 -189.3 -54.6 81.8
H14 -33.0 -48.1 -5.7
H15 -76.1 -25.8 33.8
H16 344.9 215.6 -196.0
H17 14.9 -100.3 -34.3
H18 201.3 -152.6 11.8
H19 -173.6 -169.0 71.4
H20 13.5 76.6 -39.3
H21 -50.7 -82.2 -79.0
H22 5.6 6.9 14.0
H23 -30.7 -4.2 35.5
H24 28.3 -31.2 -3.6
H25 52.9 -44.5 72.6
H26 -116.7 -75.1 -112.9

Work:
C1 26.5
C2 9.2
C3 20.9
C4 18.0
C5 10.7
C6 6.4
C7 5.5
C8 10.2
C9 12.7
C10 61.4
N11 24.2
H12 27.4
H13 4.1
H14 -0.2
H15 2.0
H16 21.5
H17 -0.3
H18 6.4
H19 8.2
H20 0.6
H21 0.9
H22 0.5
H23 1.5
H24 0.7
H25 4.1
H26 2.5

Sum of the work: 285.5 kJ/mol. Energy above the relaxed shape: 295.2 kJ/mol

COC/C=C(\O)C[C@@H]1CO1

Positions:
C1 -0.319 1.493 2.663
O2 -1.396 0.836 2.264
C3 -1.662 1.246 0.778
C4 -0.657 0.567 -0.068
C5 -0.286 -0.809 0.171
O6 -0.719 -1.336 1.380
C7 0.511 -1.525 -0.689
C8 0.564 -0.923 -2.131
C9 1.868 -1.080 -2.928
O10 1.464 0.338 -2.275
H11 0.667 1.086 2.159
H12 -0.428 2.657 2.668
H13 -0.042 1.132 3.805
H14 -2.862 1.076 0.790
H15 -1.562 2.286 0.796
H16 -0.391 1.028 -0.906
H17 -1.071 -0.840 1.953
H18 1.555 -1.520 -0.388
H19 0.165 -2.583 -0.883
H20 -0.303 -0.765 -2.616
H21 2.734 -1.519 -2.529
H22 1.865 -0.901 -4.069

Relaxed positions:
C1 -0.191 1.501 2.742
O2 -1.409 0.925 2.300
C3 -1.687 1.237 0.934
C4 -0.779 0.533 -0.034
C5 -0.331 -0.713 0.164
O6 -0.610 -1.444 1.278
C7 0.551 -1.479 -0.773
C8 0.643 -0.890 -2.146
C9 1.864 -0.996 -2.939
O10 1.511 0.236 -2.306
H11 0.656 1.136 2.157
H12 -0.236 2.589 2.664
H13 -0.066 1.220 3.783
H14 -2.727 0.938 0.790
H15 -1.627 2.320 0.794
H16 -0.468 1.058 -0.925
H17 -1.037 -0.845 1.913
H18 1.551 -1.560 -0.341
H19 0.153 -2.494 -0.843
H20 -0.296 -0.788 -2.678
H21 2.727 -1.494 -2.513
H22 1.804 -0.989 -4.020

Forces:
C1 477.0 58.4 364.2
O2 -275.0 38.9 -242.8
C3 -219.8 -202.7 314.0
C4 -126.5 -533.0 292.7
C5 -484.3 703.7 389.9
O6 548.5 -824.4 -843.3
C7 227.6 -266.7 -437.5
C8 559.5 89.6 147.4
C9 -322.0 357.6 -101.3
O10 -38.6 -398.0 -36.2
H11 -160.8 131.4 27.8
H12 40.5 -191.8 -17.2
H13 -101.2 111.0 -235.1
H14 275.2 -25.6 -82.4
H15 30.3 161.7 -24.9
H16 127.9 166.7 -321.4
H17 -400.3 670.4 588.9
H18 18.0 -42.6 35.0
H19 34.9 84.6 68.5
H20 -271.3 21.4 -157.1
H21 77.6 -42.4 71.2
H22 -17.1 -68.3 199.7

Work:
C1 45.1
O2 -0.9
C3 28.2
C4 21.8
C5 43.3
O6 117.4
C7 16.8
C8 22.5
C9 16.2
O10 20.0
H11 4.1
H12 10.4
H13 8.7
H14 20.3
H15 1.8
H16 0.6
H17 -20.3
H18 1.6
H19 4.9
H20 3.7
H21 -0.2
H22 8.4

Sum of the work: 374.6 kJ/mol. Energy above the relaxed shape: 373.0 kJ/mol

CC/C=C\C=N\CO

Positions:
C1 -2.735 -1.555 -0.317
C2 -1.642 -1.159 0.680
C3 -0.298 -1.678 0.244
C4 0.805 -0.986 -0.034
C5 0.915 0.513 -0.049
N6 1.980 1.087 -0.374
C7 1.951 2.498 -0.373
O8 3.065 2.972 0.346
H9 -2.744 -2.633 -0.399
H10 -2.500 -1.142 -1.310
H11 -3.690 -1.241 0.052
H12 -1.643 -0.092 0.816
H13 -1.849 -1.572 1.670
H14 -0.182 -2.775 0.205
H15 1.690 -1.499 -0.370
H16 -0.032 1.068 0.302
H17 2.032 2.859 -1.413
H18 1.092 2.958 0.112
H19 3.840 2.437 0.153

Relaxed positions:
C1 -2.726 -1.564 -0.303
C2 -1.639 -1.163 0.692
C3 -0.300 -1.681 0.273
C4 0.791 -0.973 -0.054
C5 0.891 0.479 -0.044
N6 1.976 1.059 -0.382
C7 1.983 2.503 -0.354
O8 3.076 2.967 0.398
H9 -2.760 -2.647 -0.424
H10 -2.534 -1.125 -1.281
H11 -3.707 -1.232 0.035
H12 -1.627 -0.081 0.809
H13 -1.882 -1.579 1.672
H14 -0.226 -2.762 0.212
H15 1.693 -1.487 -0.358
H16 0.017 1.061 0.260
H17 2.045 2.852 -1.390
H18 1.089 2.925 0.113
H19 3.837 2.446 0.128

Forces:
C1 94.0 -10.2 -1.4
C2 22.9 -42.4 -10.2
C3 -21.0 -64.1 43.0
C4 33.3 156.2 -46.4
C5 -238.6 -155.4 106.4
N6 30.7 -24.1 -42.3
C7 115.7 112.9 -36.6
O8 18.3 43.2 44.5
H9 -10.8 -27.6 -14.7
H10 -32.5 -4.6 37.4
H11 -55.7 27.9 -9.1
H12 12.6 44.5 -4.8
H13 -13.5 -11.8 -8.3
H14 -31.1 55.2 -5.1
H15 20.7 -8.5 7.2
H16 132.6 -48.0 -58.6
H17 -25.6 -19.9 18.7
H18 -26.1 -13.4 -0.3
H19 -25.9 -9.9 -19.7

Work:
C1 0.5
C2 0.1
C3 0.7
C4 1.2
C5 5.8
N6 0.4
C7 1.8
O8 1.1
H9 0.5
H10 1.1
H11 0.7
H12 0.4
H13 0.3
H14 1.0
H15 0.0
H16 4.6
H17 0.1
H18 0.3
H19 0.2

Sum of the work: 20.8 kJ/mol. Energy above the relaxed shape: 21.0 kJ/mol